**Electron affinities of radicals, calculated (gas phase, 298.15 K, machine-learned potential, ±2 kJ/mol)**

radical: anion; electron affinity (kJ/mol)
- [CH2]C(=O)OCBr: [CH2-]C(=O)OCBr; 227
- [NH]Cc1ccc[nH]1: [NH-]Cc1ccc[nH]1; 120
- NCC1=CC=C[N]1: NCc1ccc[n-]1; 216
- C[N]OC(C)=O: C[N-]OC(C)=O; 114
- [CH2]C(=O)ONC: [CH2-]C(=O)ONC; 192
- FC1=N[N]N=C1F: Fc1n[n-]nc1F; 355
- [NH]C(=O)COC(=O)CO: [NH-]C(=O)COC(=O)CO; 327
- NC(=O)[CH]OC(=O)CO: NC(=O)[CH-]OC(=O)CO; 190
- NC(=O)COC(=O)[CH]O: NC(=O)COC(=O)[CH-]O; 183
- NC(=O)COC(=O)C[O]: NC(=O)COC(=O)C[O-]; 314
- C[N]C(=O)CC(C)(C)C: C[N-]C(=O)CC(C)(C)C; 260
- CNC(=O)[CH]C(C)(C)C: CNC(=O)[CH-]C(C)(C)C; 145
- C[N]c1ccccc1O: C[N-]c1ccccc1O; 169
- CNc1ccccc1[O]: CNc1ccccc1[O-]; 181